A distorted molecule: calculated positions (pm) and forces (nN, ±0.014); atoms in the order of the SMILES, hydrogens last

**CC(=O)OCOCC(F)(F)F**

Energy above the relaxed shape: 173 zJ

atom	x (pm)	y (pm)	z (pm)	Fx (nN)	Fy (nN)	Fz (nN)
C1	259.9	141.2	-154.4	-0.220	-0.795	-0.047
C2	126.8	95.9	-102.9	-0.454	-2.021	0.065
O3	43.2	166.7	-52.8	1.460	-2.774	-1.287
O4	108.0	-63.8	-122.5	4.293	10.197	-0.196
C5	-11.5	-91.0	-70.8	-2.689	-4.211	-0.251
O6	-6.5	-106.6	67.7	-0.189	0.537	1.151
C7	-93.7	-25.3	142.4	0.149	-0.347	-0.130
C8	-226.5	-94.7	163.4	0.083	0.018	-0.120
F9	-213.6	-209.7	229.1	0.004	-0.005	0.028
F10	-308.5	-16.2	233.8	-0.110	0.053	0.071
F11	-286.5	-122.1	46.7	-0.014	0.025	0.041
H12	338.2	97.8	-92.6	-0.031	-0.069	0.008
H13	274.5	105.6	-256.1	-0.028	-0.056	0.025
H14	265.2	249.3	-150.5	-0.107	0.047	0.042
H15	-17.9	-188.8	-116.8	-2.210	-0.990	0.500
H16	-94.0	-26.8	-101.1	0.170	0.397	0.003
H17	-48.8	-9.4	240.1	-0.018	0.018	0.068
H18	-111.3	70.8	94.3	-0.087	-0.023	0.030

Bond to hydrogen, length, relaxed length, force on H away from its neighbour:
C1–H12 108.8 108.8 0.010
C1–H13 108.7 108.7 -0.009
C1–H14 108.3 108.3 0.043
C5–H15 108.3 108.3 0.812
C5–H16 108.8 108.8 0.104
C7–H17 108.7 108.7 0.056
C7–H18 108.9 108.9 -0.019